## Calculated tautomers (isolated molecules, 298.15 K, ±0.013 to 0.03 eV)

| tautomer A | tautomer B | ΔH (A to B) (eV) | ΔG (A to B) (eV) | B at equilibrium (%) |
| --- | --- | --- | --- | --- |
| CP(C)CC=N | CP(C)C=CN | -0.018 | -0.009 | 59 |
| CS(=O)CC(=N)c1ccc(C(F)(F)F)cc1 | CS(=O)C=C(N)c1ccc(C(F)(F)F)cc1 | -0.137 | -0.135 | >99 |
| CSCC(=N)c1ccccc1 | CSC=C(N)c1ccccc1 | -0.021 | -0.036 | 80 |
| Cc1ccc(C(=N)COC(F)(F)F)cc1 | Cc1ccc(C(N)=COC(F)(F)F)cc1 | 0.047 | 0.041 | 17 |
| Cc1ccc(C(=N)COC(F)(F)F)cc1 | C=c1ccc(=C(N)COC(F)(F)F)cc1 | 0.918 | 0.946 | <1 |
| Cc1ccc(C(=N)CP(C)C)cc1 | Cc1ccc(C(N)=CP(C)C)cc1 | -0.037 | -0.043 | 84 |
| Cc1ccc(C(=N)CP(C)C)cc1 | C=c1ccc(=C(N)CP(C)C)cc1 | 0.832 | 0.863 | <1 |
| N#CCC(=N)CC(N)=O | N#CCC(=N)C=C(N)O | 0.258 | 0.301 | <1 |
| N#CCC(=N)CC(N)=O | N#CCC(N)=CC(=N)O | 0.370 | 0.410 | <1 |
| N#CCC(=N)CC(N)=O | N#CCC(N)=CC(N)=O | -0.237 | -0.214 | >99 |
| N#CCC(=N)CC(N)=O | N#CC=C(N)CC(N)=O | -0.247 | -0.220 | >99 |
| N#CCCC(=N)C1CO1 | N#CCCC(N)=C1CO1 | 0.622 | 0.603 | <1 |
| N#CCCC(=N)C1CO1 | N#CCC=C(N)C1CO1 | 0.079 | 0.094 | 3 |
| N#Cc1ccc(C(=N)CC2CC2)cc1 | N#Cc1ccc(C(N)=CC2CC2)cc1 | 0.052 | 0.039 | 18 |